Proton affinities (computed, gas phase, 298.15 K, ±0.02 eV):

**CCC1CCCC(Cl)N1**

ion formed	atom	proton affinity (eV)
CCC1CCCC(Cl)[NH2+]1	N	9.524

**N#CCNS(=O)(=O)CC(=O)O**

ion formed	atom	proton affinity (eV)
N#CCNS(=O)(=O)CC(O)=[OH+]	O	8.309
[NH+]#CCNS(=O)(=O)CC(=O)O	N	8.158
N#CCNS(=O)(=O)CC(=O)[OH2+]	O	7.630

**CC#Cc1cccc(CC(N)=O)c1**

ion formed	atom	proton affinity (eV)
CC#Cc1cccc(CC(N)=[OH+])c1	O	9.322

**CC(C)(C)c1ccc(NO)nc1**

ion formed	atom	proton affinity (eV)
CC(C)(C)c1ccc(NO)[nH+]c1	N	10.040
CC(C)(C)c1ccc([NH2+]O)nc1	N	9.199

**OB(OC(F)F)C1CC(Cl)C1**

ion formed	atom	proton affinity (eV)
[OH2+]B(OC(F)F)C1CC(Cl)C1	O	8.075
OB([OH+]C(F)F)C1CC(Cl)C1	O	7.987

**CCC1CCCC1SC**

ion formed	atom	proton affinity (eV)
CCC1CCCC1[SH+]C	S	9.016